Binding of pairs of molecules, calculated (isolated molecules, best geometry found, against the relaxed molecules far apart, ±0.4 kJ/mol)

pair                                             binding energy (kJ/mol)
[SiH4] with nitrogen, N#N                        3
formaldehyde, C=O with neopentane, CC(C)(C)C     6
hydrogen bromide, Br with hydrogen bromide, Br   7
hydrogen fluoride, F with cyclopentane, C1CCCC1  9
CC(=N)B(O)O with ethylene, C=C                   15
methanol, CO with formaldehyde, C=O              23
FC(F)[C@@H]1CN1 with chloroform, ClC(Cl)Cl       24
N#C/C=C/N with ethanol, CCO                      31

7
[SiH4] and N#N, binding energy 3 kJ/mol
Si 0.6678 -0.5062 0.7938
H 1.2370 -0.2123 -0.5333
H 1.6929 -1.1543 1.6314
H -0.4865 -1.4093 0.6450
H 0.2346 0.7488 1.4320
N -1.5621 1.0578 -1.4893
N -1.7837 1.4755 -2.4797

21
C=O and CC(C)(C)C, binding energy 6 kJ/mol
C -1.3373 -2.8260 -2.5238
O -1.4692 -1.8110 -1.8877
H -0.4676 -3.4852 -2.3847
H -2.0805 -3.1385 -3.2717
C 1.0734 -0.6613 0.5621
C 0.3165 0.6641 0.5939
C -1.1147 0.4169 1.0635
C 0.2905 1.2646 -0.8092
C 1.0113 1.6274 1.5513
H 1.1051 -1.1132 1.5550
H 2.1010 -0.5130 0.2255
H 0.5855 -1.3602 -0.1177
H -1.6780 1.3510 1.0956
H -1.1242 -0.0171 2.0648
H -1.6267 -0.2677 0.3872
H 1.3037 1.4479 -1.1713
H -0.2066 0.5884 -1.5051
H -0.2463 2.2145 -0.8139
H 1.0407 1.2172 2.5619
H 2.0377 1.8186 1.2342
H 0.4859 2.5829 1.5899

4
Br and Br, binding energy 7 kJ/mol
Br -1.0816 0.7949 -1.9717
H -0.5000 0.6870 -0.6824
Br 0.6845 -0.1204 1.6509
H 0.8971 -1.3614 1.0033